Enthalpies of homolysis of CC1CCCCC1=O, computed (isolated molecules, 298.15 K, from a machine-learned potential, ±0.5 kcal/mol)

| bond | radicals formed | enthalpy of homolysis (kcal/mol) |
| --- | --- | --- |
| C-C | [CH3] + O=C1[CH]CCCC1 | 81.6 |
| C-H | [CH2]C1CCCCC1=O + [H] | 102.0 |
| C-H | C[C]1CCCCC1=O + [H] | 87.9 |
| C-H | CC1[CH]CCCC1=O + [H] | 98.9 |
| C-H | CC1C[CH]CCC1=O + [H] | 99.3 |
| C-H | CC1CC[CH]CC1=O + [H] | 98.9 |
| C-H | CC1CCC[CH]C1=O + [H] | 91.9 |